Relaxed molecules, calculated positions (nm). Atoms in the order of the SMILES, hydrogens last

16
C6H8BrF
F -0.2784 0.1743 0.0497
C -0.1516 0.1599 -0.0053
C -0.1064 0.0183 0.0056
C -0.0496 -0.0299 0.1350
C 0.0423 -0.0067 0.0175
C 0.0999 -0.1228 -0.0515
C 0.2192 -0.1300 -0.1100
Br 0.3412 0.0136 -0.1166
H -0.1576 0.1925 -0.1091
H -0.0844 0.2261 0.0494
H -0.1623 -0.0531 -0.0534
H -0.0442 0.0406 0.2167
H -0.0686 -0.1322 0.1637
H 0.1054 0.0809 0.0222
H 0.0393 -0.2127 -0.0550
H 0.2561 -0.2187 -0.1588

Bonds of each atom but hydrogen, with their lengths:
F1: C2 0.1390
C2: F1 0.1390, C3 0.1490, H9 0.1090, H10 0.1090
C3: C2 0.1490, C4 0.1493, C5 0.1513, H11 0.1082
C4: C3 0.1493, C5 0.1510, H12 0.1080, H13 0.1079
C5: C3 0.1513, C4 0.1510, C6 0.1468, H14 0.1081
C6: C5 0.1468, C7 0.1331, H15 0.1085
C7: C6 0.1331, Br8 0.1885, H16 0.1078
Br8: C7 0.1885

Double bond: C6=C7

C6=C7 Z: C5 and Br8 on the same side

SMILES: FC[C@@H]1C[C@H]1/C=C\Br

17
C4H10ClNO
C 0.1417 0.0041 -0.0519
N 0.0320 0.0197 0.0470
C 0.0297 0.1601 0.0945
O 0.0537 -0.0636 0.1530
C -0.1021 -0.0108 -0.0135
C -0.1153 -0.1564 -0.0511
Cl -0.0693 -0.1890 -0.2212
H 0.1245 0.0672 -0.1389
H 0.1459 -0.1002 -0.0804
H 0.2332 0.0316 -0.0004
H 0.0134 0.2287 0.0114
H 0.1253 0.1784 0.1424
H -0.0496 0.1678 0.1681
H -0.1204 0.0552 -0.0982
H -0.1722 0.0109 0.0667
H -0.0521 -0.2155 0.0145
H -0.2185 -0.1882 -0.0417

Bonds of each atom but hydrogen, with their lengths:
C1: N2 0.1485, H8 0.1088, H9 0.1082, H10 0.1085
N2: C1 0.1485, C3 0.1482, O4 0.1365, C5 0.1502
C3: N2 0.1482, H11 0.1090, H12 0.1085, H13 0.1085
O4: N2 0.1365
C5: N2 0.1502, C6 0.1510, H14 0.1089, H15 0.1087
C6: C5 0.1510, Cl7 0.1792, H16 0.1086, H17 0.1084
Cl7: C6 0.1792

SMILES: C[N+](C)([O-])CCCl

21
C7H8F3NO2
C -0.0744 -0.0565 0.2994
C -0.0383 -0.1352 0.1984
O -0.0058 -0.0977 0.0711
C 0.0036 0.0412 0.0478
C 0.0799 0.0656 -0.0786
C 0.1320 -0.0309 -0.1533
C 0.2067 -0.0025 -0.2790
F 0.3307 -0.0533 -0.2737
F 0.1465 -0.0589 -0.3847
F 0.2183 0.1278 -0.3047
C -0.1328 0.1104 0.0354
N -0.2340 0.0301 -0.0029
O -0.1423 0.2300 0.0541
H -0.0837 0.0507 0.2923
H -0.0962 -0.1029 0.3942
H -0.0317 -0.2426 0.2078
H 0.0553 0.0903 0.1307
H 0.0894 0.1695 -0.1071
H 0.1236 -0.1353 -0.1272
H -0.3259 0.0693 -0.0108
H -0.2205 -0.0691 -0.0091

Bonds of each atom but hydrogen, with their lengths:
C1: C2 0.1330, H14 0.1078, H15 0.1078
C2: C1 0.1330, O3 0.1366, H16 0.1080
O3: C2 0.1366, C4 0.1412
C4: O3 0.1412, C5 0.1496, C11 0.1535, H17 0.1093
C5: C4 0.1496, C6 0.1327, H18 0.1082
C6: C5 0.1327, C7 0.1490, H19 0.1079
C7: C6 0.1490, F8 0.1341, F9 0.1341, F10 0.1333
F8: C7 0.1341
F9: C7 0.1341
F10: C7 0.1333
C11: C4 0.1535, N12 0.1347, O13 0.1214
N12: C11 0.1347, H20 0.1002, H21 0.1003
O13: C11 0.1214

Double bonds: C1=C2, C5=C6, C11=O13

C4 [C@@H]: H17, C5, C11 clockwise seen from O3
C5=C6 E: C4 and C7 on opposite sides

SMILES: C=CO[C@@H](/C=C/C(F)(F)F)C(N)=O